## Enthalpies of isomers of C10H6F3NO, computed (isolated molecules, 298.15 K, from a machine-learned potential, ±0.03 eV)

isomer: enthalpy above the lowest of these (eV)
FC(F)(F)Oc1cncc2ccccc12: 0.000
N#Cc1ccc([C@H]2O[C@@H]2C(F)(F)F)cc1: 1.307
FC(F)(F)c1ccc(-c2ccon2)cc1: 1.282